Acidities of O=C(F)Cc1ccc(F)cc1, calculated (isolated molecules, 298.15 K, ±0.5 kcal/mol):

| ion formed | atom | deprotonation enthalpy (kcal/mol) |
| --- | --- | --- |
| O=C(F)[CH-]c1ccc(F)cc1 | C | 340.0 |